Electron affinities of radicals (computed, gas phase, 298.15 K, ±2 kJ/mol)

radical	anion	electron affinity (kJ/mol)
C=CCC1=CC(C2CC2)=N[N]1	C=CCc1cc(C2CC2)n[n-]1	262
CC([NH])C(=O)OCC(=O)O	CC([NH-])C(=O)OCC(=O)O	131
CC(N)C(=O)O[CH]C(=O)O	CC(N)C(=O)O[CH-]C(=O)O	185
CC(N)C(=O)OCC([O])=O	CC(N)C(=O)OCC(=O)[O-]	385
COC(=O)[CH]C(C)OC(C)=O	COC(=O)[CH-]C(C)OC(C)=O	205
[CH2]C(=O)OC(C)CC(=O)OC	[CH2-]C(=O)OC(C)CC(=O)OC	182
[CH2]S(=O)C1NC1c1ccncc1	[CH2-]S(=O)C1NC1c1ccncc1	230
CS(=O)[C]1NC1c1ccncc1	CS(=O)[C-]1NC1c1ccncc1	217
CS(=O)C1[N]C1c1ccncc1	CS(=O)C1[N-]C1c1ccncc1	238
[C]#CCC(=O)NCNC(C)=O	[C-]#CCC(=O)NCNC(C)=O	346
C#C[CH]C(=O)NCNC(C)=O	C#C[CH-]C(=O)NCNC(C)=O	215
C#CCC(=O)[N]CNC(C)=O	C#CCC(=O)[N-]CNC(C)=O	327
C#CCC(=O)NCNC([CH2])=O	C#CCC(=O)NCNC([CH2-])=O	189